Electron affinities of radicals (calculated, gas phase, 298.15 K, ±0.02 eV)

| radical | anion | electron affinity (eV) |
| --- | --- | --- |
| CCC1CCN([O])C1 | CCC1CCN([O-])C1 | 0.473 |
| C=CC12C[N]CC1SC2 | C=CC12C[N-]CC1SC2 | 1.212 |
| [O]CCC1C=CCCC1 | [O-]CCC1C=CCCC1 | 1.975 |
| C=CN(C)CCC[O] | C=CN(C)CCC[O-] | 2.119 |
| CCN=CC[S] | CCN=CC[S-] | 2.289 |